**Conformers of COC(=O)c1cnnn1C(=O)c1ccccc1 (computed, gas phase, atoms numbered as in the SMILES, hydrogens last, machine-learned potential, ±0.4 kJ/mol)**

| conformer | shape | relative energy (kJ/mol) |
| --- | --- | --- |
| 1 | C1-O2-C3-O4 5°; O2-C3-C5-C6 -140°; N8-N9-C10-O11 -139°; N9-C10-C12-C13 22° | 0.0 |
| 2 | C1-O2-C3-O4 0°; O2-C3-C5-C6 30°; N8-N9-C10-O11 -133°; N9-C10-C12-C13 -163° | 0.0 |
| 3 | C1-O2-C3-O4 -1°; O2-C3-C5-C6 -11°; N8-N9-C10-O11 -66°; N9-C10-C12-C13 -17° | 4.4 |
| 4 | C1-O2-C3-O4 4°; O2-C3-C5-C6 -157°; N8-N9-C10-O11 58°; N9-C10-C12-C13 -164° | 6.7 |